Computed electron affinities of radicals (gas phase, 298.15 K, ±0.03 eV)

radical,anion,electron affinity (eV)
C=CC(OCC=C[CH]C(C)=O)[Si](C)(C)C,C=CC(OCC=C[CH-]C(C)=O)[Si](C)(C)C,2.029
[CH2]C(=O)CC=CCOC(C=C)[Si](C)(C)C,C=CC(OCC=CCC([CH2-])=O)[Si](C)(C)C,2.269
COc1cccnc1[S],COc1cccnc1[S-],2.569